Electron affinities of radicals (calculated, isolated molecules, 298.15 K, machine-learned potential, ±2 kJ/mol)

{"radical": "N#C[C]1CC(CO)CCC1F", "anion": "N#C[C-]1CC(CO)CCC1F", "electron_affinity_kj_per_mol": 195.8}
{"radical": "CC(C)(C)C1COC(=O)[C]1CO", "anion": "CC(C)(C)C1COC(=O)[C-]1CO", "electron_affinity_kj_per_mol": 200.9}
{"radical": "N#CC1CC(C[O])CCC1F", "anion": "N#CC1CC(C[O-])CCC1F", "electron_affinity_kj_per_mol": 232.6}
{"radical": "CC(C)(C)C1COC(=O)C1C[O]", "anion": "CC(C)(C)C1COC(=O)C1C[O-]", "electron_affinity_kj_per_mol": 243.3}